## Calculated proton affinities (gas phase, 298.15 K, ±2 kJ/mol)

### CC(=O)NCC(=O)CNC(C)=O

{"ion_formed": "CC(=O)NCC(=O)CNC(C)=[OH+]", "atom": "O", "proton_affinity_kj_per_mol": 950.3}

### CC(=O)COCF

{"ion_formed": "CC(=[OH+])COCF", "atom": "O", "proton_affinity_kj_per_mol": 831.3}

### COP(=O)(OC)c1ccc(-c2ccccc2)cc1

{"ion_formed": "COP(=[OH+])(OC)c1ccc(-c2ccccc2)cc1", "atom": "O", "proton_affinity_kj_per_mol": 915.8}
{"ion_formed": "COP(=O)([OH+]C)c1ccc(-c2ccccc2)cc1", "atom": "O", "proton_affinity_kj_per_mol": 797.3}

### N#Cc1cccc(C(=O)OCC=O)c1

{"ion_formed": "N#Cc1cccc(C(=[OH+])OCC=O)c1", "atom": "O", "proton_affinity_kj_per_mol": 817.1}
{"ion_formed": "[NH+]#Cc1cccc(C(=O)OCC=O)c1", "atom": "N", "proton_affinity_kj_per_mol": 810.2}
{"ion_formed": "N#Cc1cccc(C(=O)[OH+]CC=O)c1", "atom": "O", "proton_affinity_kj_per_mol": 746.9}

### NCCS(=O)(=O)NCC1CC1

{"ion_formed": "[NH3+]CCS(=O)(=O)NCC1CC1", "atom": "N", "proton_affinity_kj_per_mol": 942.1}

### CCOC1(C(N)=O)OC(B(O)O)c2onnc2C1N(C)C(C)=O

{"ion_formed": "CCOC1(C(N)=O)OC(B(O)O)c2onnc2C1N(C)C(C)=[OH+]", "atom": "O", "proton_affinity_kj_per_mol": 916.3}
{"ion_formed": "CCOC1(C(N)=O)OC(B(O)O)c2on[nH+]c2C1N(C)C(C)=O", "atom": "N", "proton_affinity_kj_per_mol": 864.3}
{"ion_formed": "CCOC1(C(N)=O)OC(B(O)O)c2o[nH+]nc2C1N(C)C(C)=O", "atom": "N", "proton_affinity_kj_per_mol": 839.5}

### O=C(O)CC(=S)OCB(O)O

{"ion_formed": "OB(O)COC(=S)CC(O)=[OH+]", "atom": "O", "proton_affinity_kj_per_mol": 836.6}
{"ion_formed": "O=C(O)CC(=[SH+])OCB(O)O", "atom": "S", "proton_affinity_kj_per_mol": 833.9}
{"ion_formed": "O=C(O)CC(=S)[OH+]CB(O)O", "atom": "O", "proton_affinity_kj_per_mol": 746.0}